Electron affinities of radicals, calculated (gas phase, 298.15 K, machine-learned potential, ±0.5 kcal/mol):

radical: anion; electron affinity (kcal/mol)
C=CC[N]C(=O)OCC=O: C=CC[N-]C(=O)OCC=O; 73.0
C=CCNC(=O)O[CH]C=O: C=CCNC(=O)O[CH-]C=O; 44.1
C=CC[N]C(=O)OCCN: C=CC[N-]C(=O)OCCN; 66.8
C=CCNC(=O)OCC[NH]: C=CCNC(=O)OCC[NH-]; 23.1
C=CC[N]C(=O)OCCO: C=CC[N-]C(=O)OCCO; 72.8
C=CCNC(=O)OCC[O]: C=CCNC(=O)OCC[O-]; 48.4
C=CC[N]C(=O)OCCl: C=CC[N-]C(=O)OCCl; 75.2
C=CC[N]C(=O)OCN(C)C: C=CC[N-]C(=O)OCN(C)C; 64.8
C=CC[N]C(=O)OCNC(C)=O: C=CC[N-]C(=O)OCNC(C)=O; 73.5
C=CCNC(=O)OC[N]C(C)=O: C=CCNC(=O)OC[N-]C(C)=O; 68.0
[CH2]C(=O)NCOC(=O)NCC=C: C=CCNC(=O)OCNC([CH2-])=O; 42.0